Calculated bond lengths and angles (isolated molecules, atoms numbered as in the SMILES, hydrogens last):

C(=N/Cc1cccs1)/Oc1ccccc1:

| bond | length (Å) |
| --- | --- |
| C1=N2 | 1.258 |
| N2-C3 | 1.467 |
| C3-C4 | 1.498 |
| C4:C5 | 1.368 |
| C5:C6 | 1.422 |
| C6:C7 | 1.366 |
| C7:S8 | 1.711 |
| C1-O9 | 1.368 |
| O9-C10 | 1.380 |
| C10:C11 | 1.389 |
| C11:C12 | 1.391 |
| C12:C13 | 1.390 |
| C13:C14 | 1.392 |
| C14:C15 | 1.389 |
| S8:C4 | 1.719 |
| C15:C10 | 1.388 |

| angle | value (degrees) |
| --- | --- |
| N2-C1-O9 | 123.8 |
| C1-N2-C3 | 117.0 |
| N2-C3-C4 | 110.8 |
| C3-C4-C5 | 127.8 |
| C3-C4-S8 | 121.3 |
| C5-C4-S8 | 110.8 |
| C4-C5-C6 | 113.0 |
| C5-C6-C7 | 112.3 |
| C6-C7-S8 | 111.6 |
| C7-S8-C4 | 92.3 |
| C1-O9-C10 | 116.8 |
| O9-C10-C11 | 121.2 |
| O9-C10-C15 | 117.4 |
| C11-C10-C15 | 121.3 |

C(=N\Cc1cccs1)/Oc1ccccc1:

| bond | length (Å) |
| --- | --- |
| C1=N2 | 1.258 |
| N2-C3 | 1.452 |
| C3-C4 | 1.499 |
| C4:C5 | 1.366 |
| C5:C6 | 1.423 |
| C6:C7 | 1.364 |
| C7:S8 | 1.714 |
| C1-O9 | 1.349 |
| O9-C10 | 1.394 |
| C10:C11 | 1.384 |
| C11:C12 | 1.392 |
| C12:C13 | 1.389 |
| C13:C14 | 1.392 |
| C14:C15 | 1.388 |
| S8:C4 | 1.720 |
| C15:C10 | 1.387 |

| angle | value (degrees) |
| --- | --- |
| N2-C1-O9 | 124.1 |
| C1-N2-C3 | 116.7 |
| N2-C3-C4 | 110.3 |
| C3-C4-C5 | 128.1 |
| C3-C4-S8 | 120.7 |
| C5-C4-S8 | 111.1 |
| C4-C5-C6 | 112.9 |
| C5-C6-C7 | 112.2 |
| C6-C7-S8 | 111.8 |
| C7-S8-C4 | 92.0 |
| C1-O9-C10 | 117.7 |
| O9-C10-C11 | 117.5 |
| O9-C10-C15 | 120.7 |
| C11-C10-C15 | 121.7 |

CS(=O)(=O)c1cocc1C1CC1:

| bond | length (Å) |
| --- | --- |
| C1-S2 | 1.765 |
| S2=O3 | 1.433 |
| S2=O4 | 1.433 |
| S2-C5 | 1.737 |
| C5:C6 | 1.357 |
| C6:O7 | 1.347 |
| O7:C8 | 1.367 |
| C8:C9 | 1.356 |
| C9-C10 | 1.474 |
| C10-C11 | 1.512 |
| C11-C12 | 1.502 |
| C9:C5 | 1.442 |
| C12-C10 | 1.500 |

| angle | value (degrees) |
| --- | --- |
| C1-S2-O3 | 107.5 |
| C1-S2-O4 | 108.3 |
| C1-S2-C5 | 103.5 |
| O3-S2-O4 | 120.6 |
| O3-S2-C5 | 108.2 |
| O4-S2-C5 | 107.4 |
| S2-C5-C6 | 124.1 |
| S2-C5-C9 | 128.6 |
| C6-C5-C9 | 107.3 |
| C5-C6-O7 | 110.1 |
| C6-O7-C8 | 106.9 |
| O7-C8-C9 | 111.4 |
| C8-C9-C10 | 128.8 |
| C8-C9-C5 | 104.4 |

NC[C@@H]1CC[C@@H](Cl)C[C@@H](B(O)O)C1:

| bond | length (Å) |
| --- | --- |
| N1-C2 | 1.470 |
| C2-C3 | 1.524 |
| C3-C4 | 1.525 |
| C4-C5 | 1.530 |
| C5-C6 | 1.526 |
| C6-Cl7 | 1.808 |
| C6-C8 | 1.528 |
| C8-C9 | 1.546 |
| C9-B10 | 1.597 |
| B10-O11 | 1.352 |
| B10-O12 | 1.370 |
| C9-C13 | 1.529 |
| C13-C3 | 1.534 |

| angle | value (degrees) |
| --- | --- |
| N1-C2-C3 | 109.2 |
| C2-C3-C4 | 111.9 |
| C2-C3-C13 | 110.2 |
| C4-C3-C13 | 110.6 |
| C3-C4-C5 | 115.0 |
| C4-C5-C6 | 116.4 |
| C5-C6-Cl7 | 106.8 |
| C5-C6-C8 | 114.2 |
| Cl7-C6-C8 | 108.3 |
| C6-C8-C9 | 114.7 |
| C8-C9-B10 | 109.9 |
| C8-C9-C13 | 113.4 |
| B10-C9-C13 | 112.5 |
| C9-B10-O11 | 124.2 |